Isomers (calculated, gas phase, 298.15 K)

C13H24FN3O3 (±0.3 kcal/mol):

isomer	ΔH relative to the lowest isomer listed (kcal/mol)
C[C@@](C/C=N\O)(CNO)[C@H]1[C@@H](CO)C[C@@H]2CNC[C@@]21F	0.0
C[C@@](C/C=N\O)(CNO)[C@@H]1[C@@H](CO)C[C@H]2CNC[C@]21F	0.6
C[C@@](C/C=N\O)(CNO)[C@@H]1[C@@H](CO)C[C@@H]2CNC[C@]21F	5.2
C[C@@](C/C=N/O)(CNO)[C@H]1[C@H](CO)C[C@H]2CNC[C@@]21F	5.4

C11H16O2 (±0.2 kcal/mol):

isomer	ΔH relative to the lowest isomer listed (kcal/mol)
C=C(C)/C(O)=C/C(=O)CC1CCC1	0.0
C=C(C)/C(O)=C\C(=O)CC1CCC1	13.6

C16H13N (±0.7 kcal/mol):

isomer	ΔH relative to the lowest isomer listed (kcal/mol)
Cc1ccc2ccc(-c3ccccc3)cc2n1	0.0
c1ccc(Cc2ccc3ccncc3c2)cc1	7.5
C=Cc1ccc2c(-c3ccccc3)c[nH]c2c1	16.5
C=C(C)c1cccc(-c2ccc(C#N)cc2)c1	22.0
N#Cc1ccc(/C=C/Cc2ccccc2)cc1	25.7
C=CCc1cccc(-c2ccc(C#N)cc2)c1	26.1
CC#Cc1cccc(/C=C/c2ccncc2)c1	57.2
C#CC/C=C/C=C/C=C/c1ccc(C#N)cc1	85.2

C17H20F3N3O (±1 kcal/mol):

isomer	ΔH relative to the lowest isomer listed (kcal/mol)
O=C(Nc1ccccc1C(F)(F)F)[C@@H]1CC[C@H]2CC[C@]23NCN[C@@H]13	0.0
CC(=O)[C@@]12NCC[C@@H]1CC[C@H](C(F)(F)F)[C@H]2/N=N/c1ccccc1	13.5
FC(F)(F)[C@@H]1CCCc2c(coc2CCCc2nccnn2)CC1	20.5

C10H16 (±0.5 kcal/mol):

isomer	ΔH relative to the lowest isomer listed (kcal/mol)
C=C(C)/C=C/CC1CCC1	0.0
C(=C/C1CC1)/CC1CCC1	13.1

C9H14 (±0.4 kcal/mol):

isomer	ΔH relative to the lowest isomer listed (kcal/mol)
CC[C@H]1C=C[C@@H](C)C=C1	0.0
C=C(C)[C@@H]1CC=CCC1	1.8
C=C(C)[C@@H]1C=CCCC1	1.9
C=CC[C@@H]1CC=CCC1	4.0
C1=CC[C@@H](C2CC2)CC1	9.9
C1=C[C@@H](C2CC2)CCC1	10.4